**Isomers (computed, isolated molecules, 298.15 K)**

C6H10O2 (±0.8 kJ/mol)

isomer: enthalpy above the lowest of these (kJ/mol)
- C=C/C=C\OCOC: 0
- C=C/C=C/OCOC: 1

C10H18O2 (±0.9 kJ/mol)

- CC[C@H]1C[C@@H](C(C)(C)C)C(=O)O1: 0
- CC[C@H]1C[C@H](C(C)(C)C)C(=O)O1: 3

C9H17NO2 (±2 kJ/mol)

- COC(=O)[C@H]1CCCC[C@@H]1CN: 41
- CC(=O)N[C@H]1CCCC[C@@H]1CO: 0
- CN(C)[C@H]1CCCC[C@H]1C(=O)O: 42
- CC(=O)O[C@H]1CCCC[C@H]1CN: 24

C5H10FNO (±1.5 kJ/mol)

- CN(C)/C=C/[C@H](O)F: 110
- CC(=O)CC[C@H](N)F: 0
- N[C@H](CF)C[C@@H]1CO1: 163
- COCN(C)/C=C/F: 196
- CC(=O)C[C@H](N)CF: 37
- CN(/C=C/CO)CF: 129
- N[C@H](CCF)[C@H]1CO1: 163
- NC[C@H](O)/C=C/CF: 114

C11H14F3N7S (±1.3 kJ/mol)

- N#CN(N)[C@H]1CCS[C@H]1NC(F)(F)c1ccnc(NN)c1F: 0
- N#CN(N)[C@H]1CCS[C@@H]1NC(F)(F)c1ccnc(NN)c1F: 5

C12H14N6O2 (±1.3 kJ/mol)

- O=C(Nc1cnc2ncoc2n1)N[C@H]1CNC[C@H]2C[C@@H]21: 123
- O=C(Nc1cnc2ncoc2n1)N[C@H]1CNC[C@H]2C[C@H]21: 0
- O=C(Nc1cnc2ncoc2n1)N[C@H]1CNC[C@@H]2C[C@@H]21: 5